**Geometry, calculated (isolated molecules, Å, at the energy minimum)**

COc1cc(-c2ccccc2)n[nH]1, C10H10N2O:

23
C10H10N2O
C 0.3670 2.4035 -3.4674
O 1.3432 1.4024 -3.2126
C 1.1219 0.7056 -2.0899
C 0.1551 0.7483 -1.1126
C 0.5386 -0.2802 -0.2099
C -0.1350 -0.6900 1.0285
C -1.3006 -0.0513 1.4529
C -1.9358 -0.4427 2.6261
C -1.4131 -1.4787 3.3904
C -0.2501 -2.1208 2.9729
C 0.3848 -1.7315 1.8024
N 1.6469 -0.8952 -0.6082
N 1.9850 -0.2747 -1.7614
H -0.6205 1.9544 -3.5734
H 0.6583 2.8805 -4.3959
H 0.3524 3.1362 -2.6606
H -0.6882 1.4105 -1.0568
H -1.7162 0.7568 0.8669
H -2.8378 0.0622 2.9419
H -1.9060 -1.7843 4.3024
H 0.1622 -2.9279 3.5624
H 1.2869 -2.2256 1.4724
H 2.8009 -0.5576 -2.2704

Rotational constants (GHz): 2.432, 0.404, 0.347

N#C[C@@H]1N[C@@H]1O, C3H4N2O:

10
C3H4N2O
N -2.3607 1.3816 -0.0359
C -1.5244 0.6343 0.2465
C -0.4698 -0.3033 0.5417
N 0.8677 0.3054 0.7492
C 0.6435 -0.4757 -0.4382
O 0.6819 0.1694 -1.6464
H -0.7633 -1.1496 1.1458
H 1.3859 -0.1962 1.4590
H 1.0780 -1.4615 -0.5176
H 0.4612 1.0956 -1.5041

Rotational constants (GHz): 6.916, 3.014, 2.383

N#C[C@@H]1N[C@H]1O, C3H4N2O:

10
C3H4N2O
N -2.5303 0.2276 1.4355
C -1.4448 0.0010 1.1047
C -0.0940 -0.2390 0.6658
N 0.6750 0.8943 0.0917
C 0.2132 -0.1435 -0.7907
O 1.1777 -0.9322 -1.3734
H 0.4889 -0.9098 1.2784
H 0.1043 1.7291 0.0344
H -0.6107 0.0534 -1.4619
H 2.0206 -0.6807 -0.9845

Rotational constants (GHz): 11.704, 2.163, 2.004

O=[N+]([O-])c1cc(O)n[nH]1, C3H3N3O3:

12
C3H3N3O3
O -1.2943 -0.4890 2.5521
N -0.2798 0.0392 2.1305
O 0.5841 0.5877 2.8078
C -0.0681 0.0253 0.7145
C -0.8307 -0.4989 -0.3004
C -0.0710 -0.1739 -1.4379
O -0.4020 -0.4766 -2.7020
N 1.0450 0.4840 -1.1479
N 1.0276 0.5967 0.1922
H -1.7648 -1.0210 -0.2280
H 0.2923 -0.1365 -3.2748
H 1.7617 1.0630 0.6938

Rotational constants (GHz): 4.848, 1.096, 0.894